Enthalpies of isomers of C10H14O2, calculated (isolated molecules, 298.15 K, ±0.2 kcal/mol):

isomer: relative enthalpy (kcal/mol)
- C=CC/C=C/OCC(=C)C(C)=O: 0.2
- C=CC/C=C\OCC(=C)C(C)=O: 0.0